Conformers, computed (isolated molecules, atoms numbered as in the SMILES, hydrogens last, machine-learned potential, ±0.4 kJ/mol)

**COC(=O)[C@@](F)(/N=C\C1(C(=O)O)CSC1)N(CCN)C1(CN)CC1**

conformer,shape,relative energy (kJ/mol)
1,C1-O2-C3-O4 5°; O2-C3-C5-F6 -124°; C3-C5-N7-C8 -113°; N7-C8-C9-C10 -66°; C8-C9-C10-O11 139°; hydrogen bond O12-H···N19 1.78 Å; hydrogen bond N22-H···N7 2.30 Å,0.0
2,C1-O2-C3-O4 3°; O2-C3-C5-F6 -149°; C3-C5-N7-C8 -104°; N7-C8-C9-C10 -71°; C8-C9-C10-O11 149°,17.0
3,C1-O2-C3-O4 -3°; O2-C3-C5-F6 38°; C3-C5-N7-C8 -96°; N7-C8-C9-C10 -79°; C8-C9-C10-O11 145°,23.3
4,C1-O2-C3-O4 -6°; O2-C3-C5-F6 80°; C3-C5-N7-C8 56°; N7-C8-C9-C10 27°; C8-C9-C10-O11 -101°; hydrogen bond O12-H···N22 1.70 Å,24.3

**COC(=O)[C@@H](F)c1snnc1Br**

conformer,shape,relative energy (kJ/mol)
1,C1-O2-C3-O4 -2°; O2-C3-C5-F6 166°; C3-C5-C7-S8 -78°,0.0
2,C1-O2-C3-O4 0°; O2-C3-C5-F6 19°; C3-C5-C7-S8 -87°,4.8
3,C1-O2-C3-O4 -2°; O2-C3-C5-F6 -173°; C3-C5-C7-S8 132°,6.3
4,C1-O2-C3-O4 3°; O2-C3-C5-F6 10°; C3-C5-C7-S8 127°,6.9

**COC(=O)[C@@](N)(CO)/C(=C/c1c[nH]cn1)C(F)F**

conformer,shape,relative energy (kJ/mol)
1,C1-O2-C3-O4 -3°; O2-C3-C5-N6 72°; C3-C5-N6-H22 -44°; C3-C5-C7-O8 -63°; C5-C7-O8-H26 69°; hydrogen bond N6-H···O8 2.25 Å; hydrogen bond O8-H···O4 2.07 Å,0.0
2,C1-O2-C3-O4 2°; O2-C3-C5-N6 -111°; C3-C5-N6-H22 177°; C3-C5-C7-O8 -178°; C5-C7-O8-H26 -81°,11.9
3,C1-O2-C3-O4 0°; O2-C3-C5-N6 -70°; C3-C5-N6-H22 167°; C3-C5-C7-O8 -175°; C5-C7-O8-H26 -80°,13.9
4,C1-O2-C3-O4 -7°; O2-C3-C5-N6 49°; C3-C5-N6-H22 55°; C3-C5-C7-O8 -177°; C5-C7-O8-H26 44°; hydrogen bond O8-H···N6 2.26 Å,17.7
5,C1-O2-C3-O4 4°; O2-C3-C5-N6 -147°; C3-C5-N6-H22 -44°; C3-C5-C7-O8 -62°; C5-C7-O8-H26 -41°; hydrogen bond O8-H···N6 2.12 Å,19.0

**COC(=O)[C@@](N)(c1cc(C(N)=O)cnn1)[C@@H](O)[Si](C)(C)C**

conformer,shape,relative energy (kJ/mol)
1,C1-O2-C3-O4 -2°; O2-C3-C5-N6 -8°; C3-C5-N6-H25 149°; C3-C5-C7-C8 49°; C8-C9-C10-N11 -16°; hydrogen bond O17-H···N6 2.13 Å,0.0
2,C1-O2-C3-O4 -1°; O2-C3-C5-N6 -31°; C3-C5-N6-H25 44°; C3-C5-C7-C8 41°; C8-C9-C10-N11 25°; hydrogen bond O17-H···O4 2.04 Å,3.9
3,C1-O2-C3-O4 -2°; O2-C3-C5-N6 -17°; C3-C5-N6-H25 150°; C3-C5-C7-C8 46°; C8-C9-C10-N11 161°; hydrogen bond O17-H···N6 2.10 Å,4.6
4,C1-O2-C3-O4 -2°; O2-C3-C5-N6 -146°; C3-C5-N6-H25 -40°; C3-C5-C7-C8 -53°; C8-C9-C10-N11 -160°; hydrogen bond O17-H···N15 2.05 Å,7.3

**COC(=O)[C@@](N)(c1cc(C(N)=O)cnn1)[C@H](O)[Si](C)(C)C**

conformer,shape,relative energy (kJ/mol)
1,C1-O2-C3-O4 -4°; O2-C3-C5-N6 -169°; C3-C5-N6-H25 77°; C3-C5-C7-C8 123°; C8-C9-C10-N11 21°; hydrogen bond O17-H···N6 2.09 Å,0.0
2,C1-O2-C3-O4 5°; O2-C3-C5-N6 -60°; C3-C5-N6-H25 -76°; C3-C5-C7-C8 -156°; C8-C9-C10-N11 160°; hydrogen bond O17-H···O4 2.08 Å,4.5
3,C1-O2-C3-O4 2°; O2-C3-C5-N6 156°; C3-C5-N6-H25 176°; C3-C5-C7-C8 -58°; C8-C9-C10-N11 18°; hydrogen bond O17-H···N15 2.05 Å,5.3
4,C1-O2-C3-O4 6°; O2-C3-C5-N6 72°; C3-C5-N6-H25 147°; C3-C5-C7-C8 46°; C8-C9-C10-N11 -24°; hydrogen bond N6-H···N15 2.11 Å,12.7
5,C1-O2-C3-O4 2°; O2-C3-C5-N6 109°; C3-C5-N6-H25 165°; C3-C5-C7-C8 47°; C8-C9-C10-N11 161°,15.5

**COC(=O)[C@@H](N)[C@@H]1CN(C)[C@@H]1C**

conformer,shape,relative energy (kJ/mol)
1,C1-O2-C3-O4 0°; O2-C3-C5-N6 164°; C3-C5-N6-H17 129°; C3-C5-C7-C8 -82°; hydrogen bond N6-H···N9 2.22 Å; hydrogen bond N6-H···O4 2.19 Å,0.0
2,C1-O2-C3-O4 -1°; O2-C3-C5-N6 94°; C3-C5-N6-H17 55°; C3-C5-C7-C8 167°,1.4
3,C1-O2-C3-O4 -8°; O2-C3-C5-N6 156°; C3-C5-N6-H17 -64°; C3-C5-C7-C8 46°,4.9
4,C1-O2-C3-O4 1°; O2-C3-C5-N6 103°; C3-C5-N6-H17 -178°; C3-C5-C7-C8 169°,6.2
5,C1-O2-C3-O4 1°; O2-C3-C5-N6 64°; C3-C5-N6-H17 -179°; C3-C5-C7-C8 173°,7.5